## Computed conformers (isolated molecules, atoms numbered as in the SMILES, hydrogens last, from a machine-learned potential, ±0.1 kcal/mol)

### CN1CC[C@@H](C(N)=O)C1

conformer: shape | ΔE (kcal/mol)
1: C4-C5-C6-N7 69°; C5-C6-N7-H18 3°; hydrogen bond N7-H···N2 2.17 Å | 0.00
2: C4-C5-C6-N7 -146°; C5-C6-N7-H18 -179° | 2.35
3: C4-C5-C6-N7 -171°; C5-C6-N7-H18 -172° | 3.66
4: C4-C5-C6-N7 41°; C5-C6-N7-H18 170° | 4.18

### CN1CC[C@@H](C=O)C1

conformer: shape; ΔE (kcal/mol)
1: C4-C5-C6-O7 -115°; 0.00
2: C4-C5-C6-O7 118°; 0.57
3: C4-C5-C6-O7 -132°; 2.81
4: C4-C5-C6-O7 122°; 3.01
5: C4-C5-C6-O7 -129°; 3.05

### CN1CC[C@@H](S)C1

1: C4-C5-S6-H16 64°; 0.00
2: C4-C5-S6-H16 61°; 0.24
3: C4-C5-S6-H16 -177°; 0.32
4: C4-C5-S6-H16 -73°; 0.37
5: C4-C5-S6-H16 -171°; 0.89